# Bonds broken and formed, calculated (gas phase, 298.15 K, bond dissociation enthalpies in kcal/mol, machine-learned potential, ±0.6 kcal/mol)

CC(=O)OCNC(=O)C(N)N(C)C + hydrogen bromide (Br) → CC(=O)OCNC(=O)C(N)Br + dimethylamine (CNC): ΔH 4.2 kcal/mol
  broken: C-N in CC(=O)OCNC(=O)C(N)N(C)C 69.1, Br-H in hydrogen bromide (Br) 87.2
  formed: C-Br in CC(=O)OCNC(=O)C(N)Br 58.3, N-H in dimethylamine (CNC) 93.8

CC(=O)OCNC(=O)C(N)OC(F)(F)F + methane (C) → CC(=O)NCOC(C)=O + NCOC(F)(F)F: ΔH 1.2 kcal/mol
  broken: C-C in CC(=O)OCNC(=O)C(N)OC(F)(F)F 84.3, C-H in methane (C) 104.7
  formed: C-C in CC(=O)NCOC(C)=O 89.1, C-H in NCOC(F)(F)F 98.7

CC(=O)OCNC(=O)C(N)c1ccccc1 + hydrogen ([H][H]) → benzene (c1ccccc1) + CC(=O)OCNC(=O)CN: ΔH -4.7 kcal/mol
  broken: C-C in CC(=O)OCNC(=O)C(N)c1ccccc1 89.3, H-H in hydrogen ([H][H]) 104.1
  formed: C-H in benzene (c1ccccc1) 112.6, C-H in CC(=O)OCNC(=O)CN 85.5